Calculated conformers (gas phase, atoms numbered as in the SMILES, hydrogens last, ±0.4 kJ/mol):

NCc1cn[nH]c1OC(F)(F)F

conformer: shape | relative energy (kJ/mol)
- 1: H13-N1-C2-C3 55°; N1-C2-C3-C4 -98°; N6-C7-O8-C9 -88°; C7-O8-C9-F10 -179° | 0.00
- 2: H13-N1-C2-C3 62°; N1-C2-C3-C4 125°; N6-C7-O8-C9 100°; C7-O8-C9-F10 63° | 0.86
- 3: H13-N1-C2-C3 -178°; N1-C2-C3-C4 -129°; N6-C7-O8-C9 -102°; C7-O8-C9-F10 -60° | 2.10
- 4: H13-N1-C2-C3 180°; N1-C2-C3-C4 -113°; N6-C7-O8-C9 67°; C7-O8-C9-F10 -69° | 2.88
- 5: H13-N1-C2-C3 176°; N1-C2-C3-C4 -77°; N6-C7-O8-C9 94°; C7-O8-C9-F10 -177° | 3.83

COc1ccc(C(=O)C(=O)C=O)cc1

- 1: C1-O2-C3-C4 0°; C5-C6-C7-O8 -179°; C6-C7-C9-O10 -58°; C7-C9-C11-O12 -28° | 0.00
- 2: C1-O2-C3-C4 -180°; C5-C6-C7-O8 -179°; C6-C7-C9-O10 -58°; C7-C9-C11-O12 -27° | 0.58